Conformers of C[C@@]1(F)CCc2c(/C=N\O)cccc2O1, computed (isolated molecules, atoms numbered as in the SMILES, hydrogens last, machine-learned potential, ±0.4 kJ/mol):

conformer: shape | energy above the lowest (kJ/mol)
- 1: C6-C7-C8-N9 147°; C8-N9-O10-H24 -177° | 0.00
- 2: C6-C7-C8-N9 -60°; C8-N9-O10-H24 -177° | 0.50
- 3: C6-C7-C8-N9 -140°; C8-N9-O10-H24 176° | 2.30
- 4: C6-C7-C8-N9 62°; C8-N9-O10-H24 177° | 10.29